Calculated conformers of FC(F)[C@H]1CCC[C@H](/N=C/c2ccnc(Br)n2)C1 (isolated molecules, atoms numbered as in the SMILES, hydrogens last, ±0.1 kcal/mol)

conformer: shape, energy above the lowest (kcal/mol)
- 1: F1-C2-C4-C5 178°; C7-C8-N9-C10 120°; N9-C10-C11-C12 -1°; C2 on C4 equatorial; N9 on C8 axial, 0.00
- 2: F1-C2-C4-C5 -65°; C7-C8-N9-C10 120°; N9-C10-C11-C12 -179°; C2 on C4 equatorial; N9 on C8 axial, 4.04
- 3: F1-C2-C4-C5 55°; C7-C8-N9-C10 122°; N9-C10-C11-C12 4°, 5.50